# Enthalpies of isomers of C8H7NO4, computed (gas phase, 298.15 K, ±2 kJ/mol)

isomer	ΔH relative to the lowest isomer listed (kJ/mol)
O=C(O)C(C(=O)O)c1ccncc1	0
O=C(O)CC(=O)Oc1ccncc1	35